Conformers, calculated (gas phase, atoms numbered as in the SMILES, hydrogens last, machine-learned potential, ±0.004 eV)

C#CCC(=C=O)CO

conformer: shape | ΔE (eV)
1: C2-C3-C4-C5 114°; C3-C4-C7-O8 -64°; C4-C7-O8-H14 -62° | 0.000
2: C2-C3-C4-C5 -119°; C3-C4-C7-O8 -80°; C4-C7-O8-H14 51° | 0.004
3: C2-C3-C4-C5 -121°; C3-C4-C7-O8 65°; C4-C7-O8-H14 -163° | 0.039
4: C2-C3-C4-C5 -134°; C3-C4-C7-O8 57°; C4-C7-O8-H14 -83° | 0.044
5: C2-C3-C4-C5 72°; C3-C4-C7-O8 64°; C4-C7-O8-H14 -168° | 0.158

14
C#CCC(=C=O)CO conformer 1, 0.000 eV
C 0.320 2.397 -1.587
C -0.282 1.443 -1.163
C -0.986 0.275 -0.630
C -0.321 -0.260 0.619
C -0.933 -0.208 1.781
O -1.465 -0.167 2.815
C 1.057 -0.852 0.529
O 1.087 -2.022 -0.276
H 0.842 3.240 -1.965
H -0.989 -0.512 -1.386
H -2.025 0.534 -0.431
H 1.719 -0.145 0.030
H 1.454 -1.046 1.527
H 0.521 -2.677 0.137

14
C#CCC(=C=O)CO conformer 2, 0.004 eV
C 1.728 1.582 1.207
C 1.347 0.486 0.879
C 0.861 -0.829 0.450
C -0.545 -0.767 -0.106
C -1.512 -1.452 0.465
O -2.370 -2.071 0.947
C -0.862 0.134 -1.270
O -1.044 1.492 -0.915
H 2.073 2.539 1.512
H 1.536 -1.215 -0.317
H 0.912 -1.519 1.291
H -1.786 -0.176 -1.753
H -0.053 0.034 -2.002
H -0.286 1.761 -0.389

14
C#CCC(=C=O)CO conformer 3, 0.039 eV
C 0.697 2.722 -0.210
C 0.643 1.668 0.372
C 0.566 0.372 1.050
C -0.498 -0.515 0.445
C -1.495 -0.954 1.180
O -2.385 -1.331 1.829
C -0.385 -0.936 -0.983
O 0.770 -1.761 -1.112
H 0.746 3.656 -0.711
H 1.531 -0.130 0.968
H 0.374 0.529 2.111
H -0.281 -0.042 -1.604
H -1.285 -1.471 -1.294
H 1.002 -1.808 -2.041

14
C#CCC(=C=O)CO conformer 4, 0.044 eV
C -0.088 2.155 -1.592
C -0.382 1.558 -0.587
C -0.684 0.799 0.628
C -0.461 -0.683 0.425
C -1.357 -1.553 0.830
O -2.153 -2.332 1.172
C 0.829 -1.162 -0.184
O 1.964 -0.735 0.555
H 0.150 2.691 -2.477
H -0.037 1.158 1.432
H -1.710 0.995 0.935
H 0.856 -2.249 -0.203
H 0.896 -0.800 -1.212
H 2.177 0.158 0.277

C#CCC(=C=O)C[N+](=O)[O-]

1: C2-C3-C4-C5 120°; C3-C4-C7-N8 -76°; C4-C7-N8-O9 -103° | 0.000
2: C2-C3-C4-C5 -122°; C3-C4-C7-N8 -84°; C4-C7-N8-O9 143° | 0.035

15
C#CCC(=C=O)C[N+](=O)[O-] conformer 1, 0.000 eV
C 1.684 -1.902 -1.562
C 0.622 -1.502 -1.156
C -0.643 -0.980 -0.639
C -0.539 0.497 -0.319
C -1.326 1.363 -0.926
O -2.011 2.117 -1.480
C 0.453 0.992 0.678
N -0.035 0.694 2.072
O -0.514 1.614 2.713
O 0.053 -0.466 2.444
H 2.609 -2.269 -1.929
H -1.435 -1.148 -1.368
H -0.913 -1.529 0.264
H 0.601 2.065 0.635
H 1.393 0.455 0.574

15
C#CCC(=C=O)C[N+](=O)[O-] conformer 2, 0.035 eV
C 2.132 1.298 0.799
C 1.021 1.421 0.350
C -0.348 1.491 -0.162
C -0.874 0.119 -0.532
C -1.284 -0.114 -1.764
O -1.670 -0.302 -2.841
C -0.808 -1.002 0.436
N 0.534 -1.721 0.424
O 0.955 -2.101 1.503
O 1.060 -1.911 -0.656
H 3.115 1.189 1.186
H -0.989 1.933 0.603
H -0.386 2.154 -1.026
H -1.526 -1.790 0.221
H -0.934 -0.665 1.460